# Reaction enthalpies from bond strengths (calculated, isolated molecules, 298.15 K, bond dissociation enthalpies in kJ/mol, ±1.8 kJ/mol)

N#CCCCS + O → OCCS + CC#N
Broken: C-C in N#CCCCS 346, O-H in O 496
Formed: C-O in OCCS 397, C-H in CC#N 403
ΔH = 842 - 800 = 42 kJ/mol